One bond to hydrogen stretched or pressed: calculated positions (pm) and forces (nN, ±0.014); atoms in the order of the SMILES, hydrogens last

molecule                        bond    relaxed length (pm)  length (pm)  force on H, away from its neighbour (nN)  energy above the relaxed shape (zJ)
NCC(=C=O)Oc1ccccc1              N1–H13  101.2                131.5        -8.476                                    177
C[S@](=O)[C@@H]1CC[C@@H](Br)C1  C1–H11  108.8                95.8         10.275                                    59

**NCC(=C=O)Oc1ccccc1**

21
positions, forces
N 248.5 193.9 91.1 4.145 4.050 -4.668
C 106.4 211.0 64.3 0.180 0.295 -0.695
C 60.6 159.7 -69.3 -0.082 -0.032 0.079
C 14.0 238.5 -164.5 -0.006 0.003 0.032
O -25.9 311.1 -246.4 0.008 0.001 -0.007
O 81.0 25.7 -99.6 0.004 -0.013 0.000
C -9.7 -64.2 -46.9 0.050 0.035 -0.028
C 27.5 -198.1 -54.6 -0.022 0.007 0.003
C -58.2 -295.5 -5.7 -0.016 0.020 -0.004
C -180.4 -260.0 51.0 0.024 -0.048 -0.011
C -216.1 -126.2 57.9 0.043 0.048 -0.025
C -131.1 -27.1 8.9 -0.070 -0.035 0.046
H 319.4 252.8 -2.7 -4.693 -4.146 5.733
H 272.1 95.6 87.5 0.322 -0.042 -0.578
H 80.9 316.7 72.4 0.007 -0.028 -0.004
H 51.4 159.0 142.9 0.107 -0.116 0.117
H 122.6 -223.4 -99.2 0.016 -0.007 -0.001
H -29.4 -399.5 -11.9 0.000 -0.004 0.001
H -246.9 -336.2 89.0 0.001 -0.002 0.006
H -310.8 -97.6 101.2 -0.021 0.011 0.013
H -159.6 77.0 13.4 0.006 0.005 -0.011

**C[S@](=O)[C@@H]1CC[C@@H](Br)C1**

20
positions, forces
C 256.3 125.2 -2.4 1.409 3.428 9.115
S 161.0 24.7 111.9 -0.008 0.021 0.230
O 192.9 -116.9 79.9 0.012 0.005 -0.048
C -3.2 57.5 41.7 0.009 0.003 -0.027
C -108.2 -19.6 125.0 -0.049 0.032 0.010
C -156.4 -131.8 32.9 0.013 0.028 -0.013
C -146.3 -71.2 -105.9 -0.028 -0.063 -0.028
Br -294.9 53.9 -135.8 0.012 0.005 0.003
C -14.6 4.5 -102.2 0.001 0.029 -0.023
H 225.7 229.4 6.5 0.052 -0.018 0.139
H 243.3 92.7 -91.6 -1.464 -3.501 -9.549
H 360.7 114.4 26.0 -0.017 0.061 0.155
H -17.8 165.3 48.5 -0.005 -0.002 0.000
H -66.9 -58.0 218.2 0.014 -0.010 0.011
H -190.6 47.1 149.7 0.020 -0.022 -0.005
H -86.0 -215.2 36.9 0.006 -0.017 0.003
H -255.9 -168.3 56.9 -0.002 0.003 0.001
H -154.3 -142.5 -187.3 0.009 0.030 0.024
H 64.9 -69.0 -119.0 0.007 -0.008 -0.004
H -7.8 82.3 -177.7 0.010 -0.002 0.007